**Bonds broken and formed, calculated (isolated molecules, 298.15 K, bond dissociation enthalpies in kJ/mol, ±2 kJ/mol)**

COOCCCCl + OO (hydrogen peroxide) → O (water) + COOCC(O)CCl
Broken: H-C in COOCCCCl 415.8, O-O in OO (hydrogen peroxide) 209.5
Formed: H-O in O (water) 496.4, C-O in COOCC(O)CCl 399.1
ΔH = 625.3 - 895.5 = -270.2 kJ/mol

COc1ccsn1 + CCl (chloromethane) → C (methane) + COc1cc(Cl)sn1
Broken: H-C in COc1ccsn1 488.9, C-Cl in CCl (chloromethane) 349.7
Formed: H-C in C (methane) 438.0, C-Cl in COc1cc(Cl)sn1 406.1
ΔH = 838.6 - 844.1 = -5.5 kJ/mol